# Calculated reaction thermochemistry (gas phase, 298.15 K, ±0.4 to 1 kcal/mol)

reaction,type,reaction enthalpy (kcal/mol)
C=C(C)C(O)C(=O)C[N+](=O)[O-] + CO ⇌ C=C(C)C(O)C(O)(C[N+](=O)[O-])OC,addition of methanol to the carbonyl group,-13.6
C=C(C)C(O)C(=O)C[N+](=O)[O-] + Br ⇌ CC(CBr)C(O)C(=O)C[N+](=O)[O-],addition of hydrogen bromide to the C=C bond,-15.9
C=C(C)C(O)C(=O)C[N+](=O)[O-] + [H][H] ⇌ CC(C)C(O)C(=O)C[N+](=O)[O-],hydrogenation of the C=C bond,-28.4
C=C(C)C(O)C(=O)C[N+](=O)[O-] + C ⇌ C=C(C)C + O=C(CO)C[N+](=O)[O-],exchange of groups with methane,5.4
CPC(C)=O + O ⇌ CPC(C)(O)O,hydration of the carbonyl group,-2.3
CPC(C)=O + CN ⇌ CN=C(C)PC + O,imine formation with methylamine,-0.8
CPC(C)=O + NO ⇌ CPC(C)=NO + O,oxime formation,-11.0
CPC(C)=O + ClCl ⇌ CC(=O)PCCl + Cl,chlorination of a saturated carbon,-25.3
C#Cc1cnccc1OC + ClCl ⇌ C#Cc1cnccc1OCCl + Cl,chlorination of a saturated carbon,-27.8
C#Cc1cnccc1OC + O[N+](=O)[O-] ⇌ C#Cc1c(OC)ccnc1[N+](=O)[O-] + O,nitration of the aromatic ring with nitric acid,-24.8
C#Cc1cnccc1OC + ClCl ⇌ C#Cc1c(OC)ccnc1Cl + Cl,chlorination of the aromatic ring,-29.5
C#Cc1cnccc1OC + O[N+](=O)[O-] ⇌ C#Cc1cnc([N+](=O)[O-])cc1OC + O,nitration of the aromatic ring with nitric acid,-28.8
OCc1cccc(C=CCC2CC2)c1 + C ⇌ CO + Cc1cccc(C=CCC2CC2)c1,exchange of groups with methane,4.7
OCc1cccc(C=CCC2CC2)c1 + C ⇌ C=Cc1cccc(CO)c1 + CCC1CC1,exchange of groups with methane,5.3
OCc1cccc(C=CCC2CC2)c1 + O ⇌ OCc1cccc(C(O)CCC2CC2)c1,addition of water to the C=C bond,-7.6
OCc1cccc(C=CCC2CC2)c1 + Br ⇌ OCc1cccc(C(Br)CCC2CC2)c1,addition of hydrogen bromide to the C=C bond,-14.6
CC(=O)Nc1cc2cccc(N(C)C)c2[nH]1 + C ⇌ CC + CN(C)c1cccc2cc(NC=O)[nH]c12,exchange of groups with methane,9.2
CC(=O)Nc1cc2cccc(N(C)C)c2[nH]1 + ClCl ⇌ CC(=O)Nc1[nH]c2c(N(C)C)cccc2c1Cl + Cl,chlorination of the aromatic ring,-29.0
CC(=O)Nc1cc2cccc(N(C)C)c2[nH]1 + O[N+](=O)[O-] ⇌ CC(=O)Nc1cc2ccc([N+](=O)[O-])c(N(C)C)c2[nH]1 + O,nitration of the aromatic ring with nitric acid,-27.7
CC(=O)Nc1cc2cccc(N(C)C)c2[nH]1 + ClCl ⇌ CC(=O)Nc1cc2cccc(N(C)CCl)c2[nH]1 + Cl,chlorination of a saturated carbon,-33.5
NCc1cc2cccc(C=O)c2[nH]1 + C ⇌ CN + Cc1cc2cccc(C=O)c2[nH]1,exchange of groups with methane,4.4
NCc1cc2cccc(C=O)c2[nH]1 + CN ⇌ CN=Cc1cccc2cc(CN)[nH]c12 + O,imine formation with methylamine,-5.4
NCc1cc2cccc(C=O)c2[nH]1 + NO ⇌ NCc1cc2cccc(C=NO)c2[nH]1 + O,oxime formation,-11.9
NCc1cc2cccc(C=O)c2[nH]1 + O ⇌ NCc1cc2cccc(C(O)O)c2[nH]1,hydration of the carbonyl group,-0.2
O=COCOc1ccccc1 + O[N+](=O)[O-] ⇌ O=COCOc1ccc([N+](=O)[O-])cc1 + O,nitration of the aromatic ring with nitric acid,-30.9
O=COCOc1ccccc1 + OO ⇌ O=C(O)OCOc1ccccc1 + O,oxidation of the C(=O)-H group with hydrogen peroxide,-81.8
O=COCOc1ccccc1 + ClCl ⇌ O=COC(Cl)Oc1ccccc1 + Cl,chlorination of a saturated carbon,-28.3
O=COCOc1ccccc1 + O ⇌ O=CO + OCOc1ccccc1,hydrolysis of the C(=O)-O bond,0.4
COC(=O)CC(=O)CS(C)(=O)=O + O ⇌ COC(=O)CC(O)(O)CS(C)(=O)=O,hydration of the carbonyl group,-11.8
COC(=O)CC(=O)CS(C)(=O)=O + O ⇌ CO + CS(=O)(=O)CC(=O)CC(=O)O,hydrolysis of the C(=O)-O bond,5.4
COC(=O)CC(=O)CS(C)(=O)=O + CO ⇌ COC(=O)CC(O)(CS(C)(=O)=O)OC,addition of methanol to the carbonyl group,-12.5
COC(=O)CC(=O)CS(C)(=O)=O + C ⇌ CCC(=O)CS(C)(=O)=O + COC=O,exchange of groups with methane,7.2
CSCC(=O)NCCO + ClCl ⇌ CSC(Cl)C(=O)NCCO + Cl,chlorination of a saturated carbon,-25.0
CSCC(=O)NCCO + OO ⇌ CS(=O)CC(=O)NCCO + O,oxidation of the sulfur atom with hydrogen peroxide,-55.5
CSCC(=O)NCCO + C ⇌ CC(=O)NCCO + CSC,exchange of groups with methane,4.3
CSCC(=O)NCCO ⇌ C=CNC(=O)CSC + O,loss of water,7.0
CC1OCOO1 + ClCl ⇌ ClCC1OCOO1 + Cl,chlorination of a saturated carbon,-25.7
CC1OCOO1 + ClCl ⇌ CC1(Cl)OCOO1 + Cl,chlorination of a saturated carbon,-32.6
O=S(=O)(OCc1ccccc1)c1ccccc1 + O ⇌ O=S(=O)(O)c1ccccc1 + OCc1ccccc1,hydrolysis of the sulfonate or sulfate,6.8
O=S(=O)(OCc1ccccc1)c1ccccc1 + ClCl ⇌ O=S(=O)(OC(Cl)c1ccccc1)c1ccccc1 + Cl,chlorination of a saturated carbon,-27.4
O=S(=O)(OCc1ccccc1)c1ccccc1 + ClCl ⇌ O=S(=O)(OCc1ccccc1Cl)c1ccccc1 + Cl,chlorination of the aromatic ring,-29.6
O=S(=O)(OCc1ccccc1)c1ccccc1 + O[N+](=O)[O-] ⇌ O=[N+]([O-])c1ccc(S(=O)(=O)OCc2ccccc2)cc1 + O,nitration of the aromatic ring with nitric acid,-29.2